## Geometry, calculated (gas phase, Å, at the energy minimum)

### Cc1ncc(OC(F)(F)F)c(C[C@]2(C(N)=O)CC[C@](C)(C=O)C2)n1, C15H18F3N3O3

Rotational constants (GHz): 0.293, 0.223, 0.140

42
C15H18F3N3O3
C 3.782 -1.408 -3.012
C 2.426 -1.633 -2.422
N 2.013 -2.886 -2.259
C 0.798 -3.060 -1.734
C 0.009 -1.984 -1.363
O -1.272 -2.071 -0.848
C -1.742 -3.258 -0.406
F -2.912 -3.040 0.148
F -0.933 -3.812 0.498
F -1.898 -4.141 -1.394
C 0.513 -0.694 -1.545
C -0.269 0.537 -1.179
C 0.056 1.180 0.190
C 1.338 2.020 0.251
N 2.178 1.998 -0.809
O 1.565 2.705 1.239
C 0.145 0.126 1.327
C -0.490 0.792 2.541
C -1.672 1.574 1.941
C -2.183 2.662 2.879
C -2.783 0.576 1.709
O -3.154 0.172 0.632
C -1.119 2.112 0.617
N 1.720 -0.544 -2.091
H 3.713 -0.734 -3.864
H 4.214 -2.353 -3.323
H 4.434 -0.941 -2.275
H 0.466 -4.080 -1.614
H -0.126 1.274 -1.970
H -1.325 0.273 -1.151
H 3.045 2.490 -0.677
H 2.143 1.253 -1.495
H 1.169 -0.202 1.509
H -0.441 -0.749 1.044
H 0.203 1.503 2.989
H -0.801 0.077 3.306
H -2.985 3.239 2.418
H -1.367 3.340 3.122
H -2.561 2.235 3.809
H -3.252 0.194 2.637
H -1.895 2.135 -0.147
H -0.749 3.122 0.775

### CC[C@H]1CC[C@@H](C=O)c2cc3c(nc21)CC[C@H](C#N)C3, C17H20N2O

Rotational constants (GHz): 0.577, 0.197, 0.154

40
C17H20N2O
C -1.386 4.058 -1.547
C -1.237 2.627 -1.051
C 0.147 2.320 -0.460
C 0.489 3.147 0.777
C -0.302 2.676 1.989
C 0.090 1.246 2.362
C -0.944 0.676 3.303
O -0.716 0.288 4.422
C 0.204 0.345 1.148
C 0.305 -1.032 1.312
C 0.428 -1.873 0.213
C 0.450 -1.278 -1.051
N 0.366 0.044 -1.222
C 0.246 0.844 -0.159
C 0.610 -2.094 -2.307
C 0.359 -3.579 -2.090
C 1.107 -4.050 -0.839
C 1.036 -5.505 -0.696
N 0.954 -6.654 -0.586
C 0.523 -3.366 0.398
H -1.340 4.781 -0.733
H -0.597 4.305 -2.258
H -2.342 4.193 -2.050
H -1.394 1.933 -1.877
H -2.011 2.406 -0.311
H 0.881 2.526 -1.243
H 1.556 3.051 0.991
H 0.301 4.204 0.588
H -1.373 2.715 1.768
H -0.133 3.328 2.846
H 1.043 1.251 2.896
H -1.969 0.633 2.886
H 0.295 -1.457 2.311
H 1.625 -1.941 -2.683
H -0.061 -1.693 -3.065
H -0.706 -3.772 -1.946
H 0.678 -4.150 -2.960
H 2.162 -3.781 -0.936
H 1.126 -3.594 1.277
H -0.472 -3.779 0.583

### COC(=O)C(=O)Cc1ccc(Cl)cc1, C10H9ClO3

Rotational constants (GHz): 1.137, 0.299, 0.274

23
C10H9ClO3
C -2.287 3.059 -0.567
O -1.139 2.429 -1.155
C -1.227 1.111 -1.245
O -2.165 0.444 -0.883
C 0.017 0.490 -1.899
O 0.765 1.158 -2.566
C 0.206 -0.982 -1.622
C 0.674 -1.162 -0.197
C 2.007 -0.914 0.131
C 2.456 -1.048 1.438
C 1.557 -1.430 2.425
Cl 2.107 -1.602 4.057
C 0.224 -1.674 2.124
C -0.212 -1.534 0.812
H -2.451 2.673 0.435
H -3.168 2.868 -1.174
H -2.055 4.116 -0.543
H 0.949 -1.352 -2.325
H -0.739 -1.501 -1.773
H 2.701 -0.614 -0.643
H 3.489 -0.861 1.693
H -0.459 -1.969 2.907
H -1.251 -1.708 0.571